**Conformers of CO[C@@H]1C=CCC[C@H]1c1ccco1, calculated (gas phase, atoms numbered as in the SMILES, hydrogens last, ±0.4 kJ/mol)**

| conformer | shape | ΔE (kJ/mol) |
| --- | --- | --- |
| 1 | C1-O2-C3-C4 -146°; C7-C8-C9-C10 -117° | 0.00 |
| 2 | C1-O2-C3-C4 -155°; C7-C8-C9-C10 110° | 1.94 |
| 3 | C1-O2-C3-C4 68°; C7-C8-C9-C10 125° | 2.75 |
| 4 | C1-O2-C3-C4 66°; C7-C8-C9-C10 -122° | 4.36 |
| 5 | C1-O2-C3-C4 -144°; C7-C8-C9-C10 42° | 4.46 |